Bond dissociation enthalpies (calculated, gas phase, 298.15 K, ±0.02 eV)

NC(N)=O

{"bond": "N-H", "radicals_formed": "[NH]C(N)=O + [H]", "bond_dissociation_enthalpy_ev": 4.708}
{"bond": "C-N", "radicals_formed": "[NH2] + N[C]=O", "bond_dissociation_enthalpy_ev": 4.203}

NCNC(=O)NC(=O)O

{"bond": "N-H", "radicals_formed": "NCNC(=O)[N]C(=O)O + [H]", "bond_dissociation_enthalpy_ev": 5.090}
{"bond": "O-H", "radicals_formed": "NCNC(=O)NC([O])=O + [H]", "bond_dissociation_enthalpy_ev": 4.905}
{"bond": "C-O", "radicals_formed": "NCNC(=O)N[C]=O + [OH]", "bond_dissociation_enthalpy_ev": 4.796}
{"bond": "N-H", "radicals_formed": "NC[N]C(=O)NC(=O)O + [H]", "bond_dissociation_enthalpy_ev": 4.738}
{"bond": "C-N", "radicals_formed": "[NH]C(=O)NCN + O=[C]O", "bond_dissociation_enthalpy_ev": 4.615}
{"bond": "C-N", "radicals_formed": "NCN[C]=O + [NH]C(=O)O", "bond_dissociation_enthalpy_ev": 4.573}
{"bond": "C-N", "radicals_formed": "[NH]CN + O=[C]NC(=O)O", "bond_dissociation_enthalpy_ev": 4.482}
{"bond": "N-H", "radicals_formed": "[NH]CNC(=O)NC(=O)O + [H]", "bond_dissociation_enthalpy_ev": 4.461}
{"bond": "C-N", "radicals_formed": "[CH2]N + [NH]C(=O)NC(=O)O", "bond_dissociation_enthalpy_ev": 4.090}
{"bond": "C-H", "radicals_formed": "N[CH]NC(=O)NC(=O)O + [H]", "bond_dissociation_enthalpy_ev": 4.000}
{"bond": "C-N", "radicals_formed": "[NH2] + [CH2]NC(=O)NC(=O)O", "bond_dissociation_enthalpy_ev": 3.617}

NCNC(=O)NCC(=O)O

{"bond": "O-H", "radicals_formed": "NCNC(=O)NCC([O])=O + [H]", "bond_dissociation_enthalpy_ev": 4.805}
{"bond": "C-O", "radicals_formed": "NCNC(=O)NC[C]=O + [OH]", "bond_dissociation_enthalpy_ev": 4.764}
{"bond": "N-H", "radicals_formed": "NCNC(=O)[N]CC(=O)O + [H]", "bond_dissociation_enthalpy_ev": 4.508}
{"bond": "N-H", "radicals_formed": "NC[N]C(=O)NCC(=O)O + [H]", "bond_dissociation_enthalpy_ev": 4.472}
{"bond": "N-H", "radicals_formed": "[NH]CNC(=O)NCC(=O)O + [H]", "bond_dissociation_enthalpy_ev": 4.433}
{"bond": "C-N", "radicals_formed": "[NH]CN + O=[C]NCC(=O)O", "bond_dissociation_enthalpy_ev": 4.126}
{"bond": "C-N", "radicals_formed": "NCN[C]=O + [NH]CC(=O)O", "bond_dissociation_enthalpy_ev": 4.092}
{"bond": "C-H", "radicals_formed": "N[CH]NC(=O)NCC(=O)O + [H]", "bond_dissociation_enthalpy_ev": 4.006}
{"bond": "C-N", "radicals_formed": "[CH2]N + [NH]C(=O)NCC(=O)O", "bond_dissociation_enthalpy_ev": 3.811}
{"bond": "C-N", "radicals_formed": "[NH]C(=O)NCN + [CH2]C(=O)O", "bond_dissociation_enthalpy_ev": 3.754}
{"bond": "C-C", "radicals_formed": "[CH2]NC(=O)NCN + O=[C]O", "bond_dissociation_enthalpy_ev": 3.745}
{"bond": "C-N", "radicals_formed": "[NH2] + [CH2]NC(=O)NCC(=O)O", "bond_dissociation_enthalpy_ev": 3.610}
{"bond": "C-H", "radicals_formed": "NCNC(=O)N[CH]C(=O)O + [H]", "bond_dissociation_enthalpy_ev": 3.576}